## Geometry of FC(F)c1ccc(-c2ccco2)[nH]1, C9H7F2NO (calculated, isolated molecules, Å, at the energy minimum)

Rotational constants (GHz): 1.958, 0.412, 0.362

20
FC(F)c1ccc(-c2ccco2)[nH]1
F -0.29 -3.66 -1.31
C 0.68 -3.37 -0.40
F 0.23 -3.88 0.79
C 0.90 -1.91 -0.31
C 2.07 -1.19 -0.38
C 1.73 0.17 -0.20
C 0.37 0.24 -0.02
C -0.51 1.36 0.19
C -0.30 2.69 0.37
C -1.60 3.28 0.53
C -2.49 2.26 0.44
O -1.84 1.08 0.23
N -0.13 -1.04 -0.08
H 1.58 -3.90 -0.67
H 3.05 -1.60 -0.55
H 2.41 1.01 -0.21
H 0.65 3.19 0.39
H -1.83 4.32 0.69
H -3.56 2.21 0.49
H -1.10 -1.28 -0.00